Computed vibrations (gas phase, harmonic)

**C=C/C=C(\C(=O)[Si](C)(C)C)[S@@](C)=O, C9H16O2SSi**

Vibrational wavenumbers, cm⁻¹: 33, 37, 73, 90, 108, 127, 129, 138, 142, 158, 172, 184, 198, 207, 209, 230, 250, 276, 324, 338, 350, 404, 430, 480, 571, 627, 644, 682, 685, 692, 710, 710, 774, 781, 860, 869, 872, 928, 945, 953, 957, 962, 980, 1032, 1058, 1118, 1215, 1286, 1292, 1298, 1320, 1330, 1335, 1449, 1453, 1454, 1458, 1461, 1468, 1469, 1470, 1478, 1605, 1646, 1673, 3027, 3030, 3035, 3042, 3106, 3110, 3118, 3121, 3122, 3128, 3134, 3148, 3150, 3159, 3202, 3246
Zero-point energy: 601.3 kJ/mol
Entropy at 298.15 K (vibrations below 60 cm^-1 counted as 60): 567.7 J/(mol K)
Rotational constants (GHz): 0.724, 0.486, 0.358

**C=C/C=C(/C(=O)[Si](C)(C)C)c1ccccc1, C14H18OSi**

Vibrational wavenumbers, cm⁻¹: 27, 34, 62, 69, 86, 112, 131, 142, 151, 161, 183, 190, 203, 211, 215, 220, 251, 314, 330, 372, 400, 414, 457, 507, 605, 623, 633, 650, 680, 686, 703, 710, 716, 724, 771, 782, 788, 837, 864, 868, 870, 892, 933, 939, 948, 977, 993, 1008, 1017, 1031, 1049, 1097, 1117, 1174, 1191, 1199, 1237, 1284, 1287, 1294, 1310, 1322, 1353, 1375, 1455, 1456, 1458, 1462, 1468, 1469, 1476, 1479, 1531, 1608, 1622, 1644, 1652, 1684, 3024, 3029, 3032, 3102, 3110, 3112, 3121, 3124, 3129, 3148, 3153, 3173, 3176, 3180, 3189, 3197, 3208, 3244
Zero-point energy: 727.9 kJ/mol
Entropy at 298.15 K (vibrations below 60 cm^-1 counted as 60): 578.6 J/(mol K)
Rotational constants (GHz): 0.547, 0.413, 0.278

**C=C/C=C(\C(=O)c1ccc(C#N)cc1)C1CC1, C15H13NO**

Vibrational wavenumbers, cm⁻¹: 20, 47, 50, 65, 79, 112, 126, 154, 172, 206, 224, 268, 295, 335, 351, 406, 406, 410, 508, 536, 549, 568, 574, 651, 667, 704, 728, 762, 793, 800, 839, 852, 863, 883, 917, 925, 937, 970, 986, 991, 1006, 1019, 1038, 1051, 1074, 1086, 1124, 1138, 1158, 1194, 1202, 1211, 1217, 1228, 1267, 1317, 1331, 1332, 1352, 1415, 1434, 1459, 1472, 1514, 1538, 1607, 1639, 1654, 1692, 1720, 2281, 3144, 3148, 3152, 3155, 3169, 3172, 3201, 3204, 3215, 3217, 3234, 3246, 3246
Zero-point energy: 622.1 kJ/mol
Entropy at 298.15 K (vibrations below 60 cm^-1 counted as 60): 533.5 J/(mol K)
Rotational constants (GHz): 0.773, 0.264, 0.243

**C=C/C=C(/C(=O)c1ccc(Cl)cc1)C(F)F, C12H9ClF2O**

Vibrational wavenumbers, cm⁻¹: 30, 45, 57, 71, 93, 126, 142, 190, 206, 218, 265, 273, 319, 332, 372, 418, 433, 479, 509, 549, 569, 621, 638, 688, 713, 740, 775, 850, 856, 868, 916, 948, 965, 980, 994, 1008, 1022, 1035, 1086, 1106, 1121, 1124, 1148, 1196, 1227, 1299, 1314, 1329, 1332, 1355, 1393, 1428, 1450, 1463, 1527, 1613, 1637, 1640, 1684, 1699, 3149, 3149, 3160, 3196, 3203, 3212, 3216, 3218, 3250
Zero-point energy: 473.9 kJ/mol
Entropy at 298.15 K (vibrations below 60 cm^-1 counted as 60): 517.9 J/(mol K)
Rotational constants (GHz): 0.946, 0.212, 0.188